Distorted molecules, computed positions (Å) and forces (eV/Å, ±0.009). Atoms in the order of the SMILES, hydrogens last

O/N=C(\CCF)c1ccco1

Energy above the relaxed shape: 0.423 eV

19
positions, forces
O 2.482 1.654 -0.322 -0.655 -0.660 -0.462
N 1.374 1.385 0.487 -1.895 -1.550 -1.159
C 0.467 0.596 -0.138 3.442 2.715 1.284
C 0.682 0.063 -1.496 1.375 -0.289 -1.437
C 1.488 -1.272 -1.416 0.212 1.688 -1.034
F 1.692 -1.769 -2.717 -0.350 0.133 0.910
C -0.688 0.316 0.637 -0.421 -1.937 -2.024
C -1.166 0.661 1.822 -0.029 1.179 1.762
C -2.381 -0.013 2.009 -1.359 -1.300 -0.961
C -2.599 -0.786 0.882 2.194 1.343 0.627
O -1.516 -0.625 0.028 -0.793 0.547 0.884
H 3.009 2.200 0.243 0.366 0.420 0.436
H -0.263 -0.158 -1.979 -0.084 0.077 -0.077
H 1.290 0.785 -2.136 -0.921 -0.843 0.951
H 2.464 -1.091 -0.984 0.152 0.021 0.039
H 0.945 -1.947 -0.810 -0.520 -1.102 0.258
H -0.697 1.360 2.496 -0.058 -0.062 -0.063
H -3.068 0.033 2.830 0.029 0.136 0.223
H -3.328 -1.469 0.553 -0.685 -0.517 -0.157

Bond to hydrogen, length, relaxed length, force on H away from its neighbour:
O1–H12 0.946 0.960 0.707
C4–H13 1.084 1.087 0.092
C4–H14 1.140 1.087 -1.558
C5–H15 1.083 1.090 0.156
C5–H16 1.057 1.090 1.119
C8–H17 1.078 1.075 -0.105
C9–H18 1.072 1.075 0.158
C10–H19 1.052 1.073 0.860

N[C@@H]1C[C@@H]1Cl

Energy above the relaxed shape: 0.624 eV

11
positions, forces
N -1.344 0.637 0.648 0.008 -0.018 -0.396
C 0.021 0.636 0.219 0.972 -0.180 -0.997
C 0.457 0.100 -1.185 -7.094 -4.913 5.869
C 0.873 -0.610 0.149 0.109 0.965 -1.010
Cl 0.172 -2.137 0.639 0.010 0.102 -0.255
H -1.394 0.558 1.655 0.072 -0.007 0.001
H -1.836 -0.162 0.271 -0.007 -0.001 0.002
H 0.554 1.531 0.505 0.012 -0.016 0.225
H 1.087 0.538 -1.747 4.391 3.050 -3.792
H -0.424 -0.478 -1.625 1.527 1.018 0.140
H 1.921 -0.553 0.397 -0.001 0.001 0.214

Bond to hydrogen, length, relaxed length, force on H away from its neighbour:
N1–H6 1.011 1.011 -0.002
N1–H7 1.011 1.011 0.003
C2–H8 1.080 1.080 0.052
C3–H9 0.951 1.081 6.554
C3–H10 1.142 1.081 -1.747
C4–H11 1.078 1.078 0.048

CN(C)[C@H]1CC[C@@H](B(O)O)CC1

Energy above the relaxed shape: 0.387 eV

30
positions, forces
C -2.044 2.332 1.089 0.689 -1.365 -1.514
N -0.827 2.041 0.266 -1.211 0.617 0.384
C 0.373 2.488 0.945 -2.156 1.289 1.225
C -0.786 0.665 -0.205 -1.090 0.111 0.478
C 0.176 0.512 -1.332 -0.188 -0.257 -1.251
C 0.085 -0.888 -1.917 0.551 -0.927 -0.206
C 0.367 -1.960 -0.807 0.020 -0.085 -1.833
B 1.879 -1.982 -0.404 1.169 -0.148 0.131
O 2.879 -1.665 -1.317 -1.595 -0.022 0.297
O 2.318 -2.399 0.839 -0.776 -0.008 0.060
C -0.626 -1.783 0.311 0.009 -0.386 0.250
C -0.542 -0.388 0.861 0.553 0.577 2.475
H -2.114 3.372 1.246 0.067 1.249 0.263
H -2.935 2.029 0.520 0.317 0.001 0.145
H -2.054 1.816 2.040 0.066 -0.175 0.435
H 1.218 2.284 0.389 1.724 -0.284 -1.171
H 0.459 2.031 1.916 0.298 -0.392 0.703
H 0.291 3.581 1.151 0.139 -0.701 -0.406
H -1.795 0.447 -0.594 0.150 0.198 -0.062
H 1.187 0.651 -0.985 0.462 0.278 0.018
H -0.061 1.237 -2.129 0.251 -0.054 0.457
H 0.795 -1.003 -2.765 -0.297 0.049 0.635
H -0.905 -1.080 -2.344 -0.046 0.156 0.145
H 0.212 -2.961 -1.276 0.035 0.438 0.204
H 3.727 -1.763 -0.911 0.743 -0.114 0.301
H 1.567 -2.619 1.419 0.651 0.188 -0.399
H -0.453 -2.538 1.098 -0.275 0.237 -0.151
H -1.638 -1.920 -0.077 -0.039 -0.265 0.053
H 0.489 -0.214 1.317 -1.061 -0.236 -0.494
H -1.270 -0.284 1.738 0.836 0.030 -1.174

Bond to hydrogen, length, relaxed length, force on H away from its neighbour:
C1–H13 1.054 1.090 1.267
C1–H14 1.100 1.089 -0.332
C1–H15 1.082 1.099 0.465
C3–H16 1.032 1.087 2.099
C3–H17 1.077 1.100 0.824
C3–H18 1.115 1.090 -0.772
C4–H19 1.103 1.096 -0.154
C5–H20 1.078 1.094 0.475
C5–H21 1.103 1.091 -0.420
C6–H22 1.112 1.090 -0.679
C6–H23 1.095 1.095 -0.042
C7–H24 1.116 1.099 -0.483
O9–H25 0.945 0.960 0.808
O10–H26 0.974 0.957 -0.782
C11–H27 1.104 1.095 -0.313
C11–H28 1.092 1.093 0.051
C12–H29 1.141 1.095 -1.192
C12–H30 1.145 1.091 -1.429

C=C[C@@H](S)N/C=C\c1ccccc1

Energy above the relaxed shape: 0.805 eV

26
positions, forces
C -3.617 -0.975 0.085 2.389 -1.631 1.081
C -2.940 -2.135 0.420 0.301 3.372 -0.187
C -1.507 -2.138 0.965 -0.858 0.163 -2.883
S -0.605 -3.443 0.003 -1.619 -0.353 -0.894
N -0.903 -0.870 0.896 1.520 2.307 -1.761
C 0.305 -0.683 1.596 -3.331 -2.710 1.727
C 1.291 0.094 1.340 3.433 2.910 -1.400
C 1.445 0.985 0.146 1.093 -1.051 1.423
C 0.374 1.630 -0.410 0.323 1.652 -2.482
C 0.559 2.474 -1.565 -0.425 -0.872 1.703
C 1.810 2.681 -2.099 0.657 -0.431 -0.348
C 2.908 2.017 -1.539 0.126 -0.655 1.943
C 2.745 1.193 -0.349 -1.248 2.106 -3.326
H -3.141 0.019 0.213 -0.481 -0.879 -0.159
H -4.614 -1.068 -0.252 -0.807 0.161 -0.339
H -3.385 -3.080 0.331 -0.643 -1.066 -0.161
H -1.543 -2.442 1.944 0.080 -0.742 2.402
H 0.527 -3.323 0.593 1.451 0.248 0.877
H -0.759 -0.454 -0.083 -0.781 -1.251 1.707
H 0.332 -1.232 2.538 -0.037 -0.090 -0.209
H 2.146 0.124 2.027 -0.524 -0.151 -0.210
H -0.603 1.556 -0.004 -0.617 -0.097 0.369
H -0.301 2.981 -1.951 -0.294 0.173 -0.258
H 1.971 3.297 -2.988 -0.206 -0.115 0.377
H 3.912 2.213 -1.936 -0.471 -0.281 0.198
H 3.601 0.727 0.025 0.968 -0.720 0.809

Bond to hydrogen, length, relaxed length, force on H away from its neighbour:
C1–H14 1.110 1.080 -1.012
C1–H15 1.057 1.080 0.855
C2–H16 1.048 1.084 1.248
C3–H17 1.026 1.090 2.510
S4–H18 1.282 1.340 1.708
N5–H19 1.073 1.012 -2.146
C6–H20 1.091 1.083 -0.136
C7–H21 1.097 1.081 -0.544
C9–H22 1.061 1.082 0.716
C10–H23 1.070 1.082 0.411
C11–H24 1.093 1.081 -0.402
C12–H25 1.097 1.081 -0.553
C13–H26 1.044 1.082 1.405

COC(=O)/C=C/C=N/[Si](C)(C)C

Energy above the relaxed shape: 7.883 eV

27
positions, forces
C 3.873 -4.133 0.278 3.869 10.841 -4.312
O 2.904 -3.055 0.104 -2.409 0.110 0.984
C 1.604 -3.476 -0.142 3.580 -6.911 -2.284
O 1.455 -4.725 -0.446 -0.081 4.123 1.530
C 0.594 -2.534 -0.284 -2.536 4.056 1.290
C 0.850 -1.205 0.020 -7.973 -1.373 -1.168
C -0.429 -0.175 0.044 4.881 2.659 -0.636
N -0.115 1.203 0.289 -1.234 -7.919 -0.459
Si -1.488 2.193 0.159 2.117 3.432 -2.450
C -3.067 1.494 -0.221 0.024 7.780 -9.867
C -1.553 3.097 1.729 -3.172 -3.984 0.097
C -0.738 3.385 -1.306 -2.178 4.242 5.730
H 3.921 -4.521 -0.677 1.192 -1.152 -1.688
H 4.887 -3.270 0.727 -2.663 -3.292 -1.759
H 3.694 -4.736 0.945 -2.222 -6.024 6.902
H -0.509 -2.832 -0.421 2.135 0.106 0.118
H 1.699 -0.729 0.129 4.402 1.758 0.841
H -1.282 -0.644 -0.521 0.129 0.922 1.058
H -3.918 2.290 -0.460 1.700 -1.751 1.065
H -3.004 0.995 -1.483 0.248 1.629 3.235
H -3.332 0.701 0.130 -3.567 -8.649 4.990
H -0.652 3.307 2.062 4.454 1.294 1.408
H -1.879 2.222 2.434 -0.037 1.788 -0.849
H -2.166 3.932 1.736 -1.433 1.317 0.347
H -1.432 4.413 -1.139 0.639 -2.614 -1.296
H -0.624 3.110 -2.294 0.271 -0.411 -1.864
H 0.081 4.048 -0.828 -0.135 -1.977 -0.964

Bond to hydrogen, length, relaxed length, force on H away from its neighbour:
C1–H13 1.032 1.087 2.051
C1–H14 1.405 1.083 -4.505
C1–H15 0.917 1.087 9.417
C5–H16 1.151 1.082 -2.088
C6–H17 0.979 1.081 4.764
C7–H18 1.126 1.100 -1.013
C10–H19 1.190 1.092 -2.602
C10–H20 1.359 1.090 -3.592
C10–H21 0.907 1.090 10.538
C11–H22 0.983 1.091 4.835
C11–H23 1.170 1.091 -1.838
C11–H24 1.036 1.091 1.912
C12–H25 1.252 1.092 -2.674
C12–H26 1.032 1.090 1.924
C12–H27 1.157 1.089 -1.627

CC[C@@H]1CC[C@@H](N)C1

Energy above the relaxed shape: 5.539 eV

23
positions, forces
C -2.719 -0.220 -0.811 -1.463 -0.267 3.187
C -1.489 -1.116 -0.608 -0.589 3.394 -4.939
C -0.280 -0.181 -0.541 -2.262 -0.786 1.297
C 0.878 -1.005 -0.414 4.706 -4.294 1.943
C 1.858 -0.363 0.845 2.319 -13.268 -5.390
C 1.314 0.732 1.065 -7.554 15.112 -2.490
N 1.799 1.861 -0.028 5.633 -17.612 -0.759
C -0.273 0.667 0.711 1.459 0.962 1.533
H -2.744 0.401 -1.664 0.742 0.742 -0.990
H -3.633 -0.831 -0.944 0.255 0.272 0.535
H -2.845 0.489 0.148 0.028 -1.562 -2.113
H -1.498 -1.626 0.249 -0.429 -2.263 3.221
H -1.418 -1.780 -1.508 0.165 0.292 0.939
H -0.198 0.382 -1.428 -0.112 0.985 -0.808
H 0.765 -2.230 -0.117 -0.167 3.358 -0.875
H 1.474 -0.988 -1.301 0.420 -0.251 -0.623
H 1.528 -1.025 1.586 0.462 -1.265 1.495
H 2.850 -0.523 0.524 1.220 0.199 0.178
H 1.402 1.116 1.996 0.450 1.574 3.039
H 2.778 1.891 0.146 0.955 0.101 -0.229
H 1.517 2.619 0.080 -6.487 15.410 2.729
H -0.772 0.299 1.610 -0.121 -1.074 -0.218
H -0.729 1.657 0.692 0.368 0.241 -0.662

Bond to hydrogen, length, relaxed length, force on H away from its neighbour:
C1–H9 1.055 1.091 1.219
C1–H10 1.107 1.091 -0.425
C1–H11 1.199 1.090 -2.616
C2–H12 0.997 1.094 3.929
C2–H13 1.121 1.094 -0.917
C3–H14 1.054 1.092 1.198
C4–H15 1.266 1.091 -3.441
C4–H16 1.069 1.089 0.747
C5–H17 1.047 1.091 1.712
C5–H18 1.055 1.091 1.063
C6–H19 1.011 1.096 3.436
N7–H20 0.995 1.011 0.903
N7–H21 0.816 1.011 16.919
C8–H22 1.092 1.094 0.238
C8–H23 1.090 1.091 0.076